## Bond dissociation enthalpy by substituent (calculated, gas phase, 298.15 K, machine-learned potential, ±0.5 kcal/mol)

substituent,molecule,product,bond dissociation enthalpy (kcal/mol)
aminomethyl,NCCOC(=O)C(N)N,N[CH]C(=O)OCCN + [NH2],69.6
carbamoyl,NC(=O)COC(=O)C(N)N,N[CH]C(=O)OCC(N)=O + [NH2],70.0
chloro,NC(N)C(=O)OCCl,[NH2] + N[CH]C(=O)OCCl,69.5
phenyl,NC(N)C(=O)OCc1ccccc1,[NH2] + N[CH]C(=O)OCc1ccccc1,69.9
methoxy,COCOC(=O)C(N)N,COCOC(=O)[CH]N + [NH2],69.4
benzyl,NC(N)C(=O)OCCc1ccccc1,[NH2] + N[CH]C(=O)OCCc1ccccc1,70.3
methoxycarbonyl,COC(=O)COC(=O)C(N)N,COC(=O)COC(=O)[CH]N + [NH2],70.2
acetoxy,CC(=O)OCOC(=O)C(N)N,CC(=O)OCOC(=O)[CH]N + [NH2],68.9
dimethylamino,CN(C)COC(=O)C(N)N,CN(C)COC(=O)[CH]N + [NH2],70.1
bromo,NC(N)C(=O)OCBr,[NH2] + N[CH]C(=O)OCBr,67.6
methyl,CCOC(=O)C(N)N,CCOC(=O)[CH]N + [NH2],69.3
ethynyl,C#CCOC(=O)C(N)N,C#CCOC(=O)[CH]N + [NH2],69.3
isopropyl,CC(C)COC(=O)C(N)N,CC(C)COC(=O)[CH]N + [NH2],69.6
methylsulfonyl,CS(=O)(=O)COC(=O)C(N)N,CS(=O)(=O)COC(=O)[CH]N + [NH2],68.7
hydroxymethyl,NC(N)C(=O)OCCO,[NH2] + N[CH]C(=O)OCCO,68.6
acetyl,CC(=O)COC(=O)C(N)N,CC(=O)COC(=O)[CH]N + [NH2],68.9
carboxy,NC(N)C(=O)OCC(=O)O,[NH2] + N[CH]C(=O)OCC(=O)O,68.9
formyl,NC(N)C(=O)OCC=O,[NH2] + N[CH]C(=O)OCC=O,68.6
vinyl,C=CCOC(=O)C(N)N,C=CCOC(=O)[CH]N + [NH2],69.4
tert-butyl,CC(C)(C)COC(=O)C(N)N,CC(C)(C)COC(=O)[CH]N + [NH2],69.6
hydroxy,NC(N)C(=O)OCO,[NH2] + N[CH]C(=O)OCO,68.6
H,COC(=O)C(N)N,COC(=O)[CH]N + [NH2],69.4
methylthio,CSCOC(=O)C(N)N,CSCOC(=O)[CH]N + [NH2],70.1
cyclopropyl,NC(N)C(=O)OCC1CC1,[NH2] + N[CH]C(=O)OCC1CC1,69.6
acetamido,CC(=O)NCOC(=O)C(N)N,CC(=O)NCOC(=O)[CH]N + [NH2],68.7
nitro,NC(N)C(=O)OC[N+](=O)[O-],[NH2] + N[CH]C(=O)OC[N+](=O)[O-],68.3
amino,NCOC(=O)C(N)N,N[CH]C(=O)OCN + [NH2],69.2
trifluoromethyl,NC(N)C(=O)OCC(F)(F)F,[NH2] + N[CH]C(=O)OCC(F)(F)F,68.5
fluoro,NC(N)C(=O)OCF,[NH2] + N[CH]C(=O)OCF,68.3
ethyl,CCCOC(=O)C(N)N,CCCOC(=O)[CH]N + [NH2],69.4
mercapto,NC(N)C(=O)OCS,[NH2] + N[CH]C(=O)OCS,69.1

substituent,molecule,product,bond dissociation enthalpy (kcal/mol)
acetoxy,COOC(C)CCOC(C)=O,COOC(C)[CH]COC(C)=O + [H],101.2
chloro,COOC(C)CCCl,COOC(C)[CH]CCl + [H],99.8
methyl,CCCC(C)OOC,CC[CH]C(C)OOC + [H],99.7
H,CCC(C)OOC,C[CH]C(C)OOC + [H],99.3
carbamoyl,COOC(C)CCC(N)=O,COOC(C)[CH]CC(N)=O + [H],99.8
ethynyl,C#CCCC(C)OOC,C#CC[CH]C(C)OOC + [H],101.1
mercapto,COOC(C)CCS,COOC(C)[CH]CS + [H],98.6
amino,COOC(C)CCN,COOC(C)[CH]CN + [H],100.1

substituent,molecule,product,bond dissociation enthalpy (kcal/mol)
peroxycarboxy,CNC(=O)CC(=O)OO,C[NH] + O=[C]CC(=O)OO,100.2
trifluoromethoxy,CNC(=O)COC(F)(F)F,C[NH] + O=[C]COC(F)(F)F,100.6
hydroperoxy,CNC(=O)COO,C[NH] + O=[C]COO,98.0
allyl,C=CCCC(=O)NC,C=CCC[C]=O + C[NH],96.4
phenoxy,CNC(=O)COc1ccccc1,C[NH] + O=[C]COc1ccccc1,99.8
4-fluorophenyl,CNC(=O)Cc1ccc(F)cc1,C[NH] + O=[C]Cc1ccc(F)cc1,97.7
cyclopropyl,CNC(=O)CC1CC1,C[NH] + O=[C]CC1CC1,96.8
difluoromethyl,CNC(=O)CC(F)F,C[NH] + O=[C]CC(F)F,98.9
dihydroxyboryl,CNC(=O)CB(O)O,C[NH] + O=[C]CB(O)O,99.7
acetyl,CNC(=O)CC(C)=O,C[NH] + CC(=O)C[C]=O,99.2
phosphonooxy,CNC(=O)COP(=O)(O)O,C[NH] + O=[C]COP(=O)(O)O,101.2
bromo,CNC(=O)CBr,C[NH] + O=[C]CBr,97.7
trimethylsilyl,CNC(=O)C[Si](C)(C)C,C[NH] + C[Si](C)(C)C[C]=O,95.5
methoxy,CNC(=O)COC,C[NH] + COC[C]=O,99.0
oxiranyl,CNC(=O)CC1CO1,C[NH] + O=[C]CC1CO1,98.8
4-chlorophenyl,CNC(=O)Cc1ccc(Cl)cc1,C[NH] + O=[C]Cc1ccc(Cl)cc1,97.8
methylsulfonyloxy,CNC(=O)COS(C)(=O)=O,C[NH] + CS(=O)(=O)OC[C]=O,99.6
fluoromethyl,CNC(=O)CCF,C[NH] + O=[C]CCF,97.8
mercapto,CNC(=O)CS,C[NH] + O=[C]CS,97.9
H,CNC(C)=O,C[NH] + C[C]=O,96.0
2-furyl,CNC(=O)Cc1ccco1,C[NH] + O=[C]Cc1ccco1,98.7
hydroxymethyl,CNC(=O)CCO,C[NH] + O=[C]CCO,98.3
diazomethyl,CNC(=O)CC=[N+]=[N-],C[NH] + [N-]=[N+]=CC[C]=O,95.8
azidocarbonyl,CNC(=O)CC(=O)N=[N+]=[N-],C[NH] + [N-]=[N+]=NC(=O)C[C]=O,99.8
methoxycarbonyl,CNC(=O)CC(=O)OC,C[NH] + COC(=O)C[C]=O,100.0
methylsulfonyl,CNC(=O)CS(C)(=O)=O,C[NH] + CS(=O)(=O)C[C]=O,101.8
ethynyl,C#CCC(=O)NC,C#CC[C]=O + C[NH],99.7
nitrooxy,CNC(=O)CO[N+](=O)[O-],C[NH] + O=[C]CO[N+](=O)[O-],99.2
4-methylphenyl,CNC(=O)Cc1ccc(C)cc1,C[NH] + Cc1ccc(C[C]=O)cc1,97.9
isopropyl,CNC(=O)CC(C)C,C[NH] + CC(C)C[C]=O,96.5
trifluoromethyl,CNC(=O)CC(F)(F)F,C[NH] + O=[C]CC(F)(F)F,98.3
amino,CNC(=O)CN,C[NH] + NC[C]=O,97.4
sulfooxy,CNC(=O)COS(=O)(=O)O,C[NH] + O=[C]COS(=O)(=O)O,103.0
dimethoxyphosphoryloxy,CNC(=O)COP(=O)(OC)OC,C[NH] + COP(=O)(OC)OC[C]=O,100.3
chloromethyl,CNC(=O)CCCl,C[NH] + O=[C]CCCl,97.6
nitroamino,CNC(=O)CN[N+](=O)[O-],C[NH] + O=[C]CN[N+](=O)[O-],99.1
carboxy,CNC(=O)CC(=O)O,C[NH] + O=[C]CC(=O)O,100.1
4-cyanophenyl,CNC(=O)Cc1ccc(C#N)cc1,C[NH] + N#Cc1ccc(C[C]=O)cc1,97.6
methyl,CCC(=O)NC,CC[C]=O + C[NH],95.7
ethyl,CCCC(=O)NC,CCC[C]=O + C[NH],96.3